Computed heats of reaction (isolated molecules, 298.15 K, machine-learned potential, ±0.03 eV):

| reaction | reaction enthalpy (eV) |
| --- | --- |
| C[Si](C)(C)c1ncc(CCc2ccc(F)c(C(F)F)c2)cn1 + ClCl = C[Si](C)(C)c1ncc(C(Cl)Cc2ccc(F)c(C(F)F)c2)cn1 + Cl | -1.225 |
| C[Si](C)(C)c1ncc(CCc2ccc(F)c(C(F)F)c2)cn1 + O[N+](=O)[O-] = C[Si](C)(C)c1ncc(CCc2cc(C(F)F)c(F)c([N+](=O)[O-])c2)cn1 + O | -0.971 |
| C[Si](C)(C)c1ncc(CCc2ccc(F)c(C(F)F)c2)cn1 + ClCl = C[Si](C)(C)c1ncc(CCc2ccc(F)c(C(F)(F)Cl)c2)cn1 + Cl | -1.244 |
| C[Si](C)(C)c1ncc(CCc2ccc(F)c(C(F)F)c2)cn1 + C = CCc1ccc(F)c(C(F)F)c1 + Cc1cnc([Si](C)(C)C)nc1 | 0.184 |
| C[Si](C)(C)c1ncc(Cl)s1 + ClCl = C[Si](C)(C)c1nc(Cl)c(Cl)s1 + Cl | -1.195 |
| C[Si](C)(C)c1ncc(Cl)s1 + O[N+](=O)[O-] = C[Si](C)(C)c1nc([N+](=O)[O-])c(Cl)s1 + O | -0.998 |
| C[Si](C)(C)c1ncc(Cl)s1 + ClCl = C[Si](C)(CCl)c1ncc(Cl)s1 + Cl | -1.101 |
| C[Si](C)(C)c1ncco1 + ClCl = C[Si](C)(CCl)c1ncco1 + Cl | -1.109 |
| C[Si](C)(C)c1ncco1 + ClCl = C[Si](C)(C)c1nc(Cl)co1 + Cl | -1.169 |
| C[Si](C)(C)c1ncco1 + ClCl = C[Si](C)(C)c1ncc(Cl)o1 + Cl | -1.125 |
| C[Si](C)(C)c1ncco1 + O[N+](=O)[O-] = C[Si](C)(C)c1ncc([N+](=O)[O-])o1 + O | -1.030 |
| C[Si](C)(C)c1nccs1 + O[N+](=O)[O-] = C[Si](C)(C)c1ncc([N+](=O)[O-])s1 + O | -1.070 |
| C[Si](C)(C)c1nccs1 + O[N+](=O)[O-] = C[Si](C)(C)c1nc([N+](=O)[O-])cs1 + O | -1.166 |
| C[Si](C)(C)c1nccs1 + ClCl = C[Si](C)(C)c1ncc(Cl)s1 + Cl | -1.057 |
| C[Si](C)(C)c1nccs1 + ClCl = C[Si](C)(C)c1nc(Cl)cs1 + Cl | -1.215 |